Calculated positions (Å) and forces (eV/Å, ±0.009), distorted molecules. Atoms in the order of the SMILES, hydrogens last

## Fc1ccc(/C=C/C=C/C=C\OC(F)(F)F)cc1

Energy above the relaxed shape: 1.511 eV

atom  x (Å)   y (Å)   z (Å)   Fx (eV/Å)  Fy (eV/Å)  Fz (eV/Å)
F1    6.573   -0.613  1.484   0.962      -0.056     -0.093
C2    5.369   -0.625  0.917   -0.772     0.251      0.911
C3    4.393   0.105   1.610   -1.984     -3.656     -5.321
C4    3.079   -0.049  1.098   0.036      1.369      0.972
C5    2.814   -0.764  -0.054  0.850      -1.633     -1.999
C6    1.481   -0.879  -0.639  -1.874     -0.194     -1.720
C7    0.344   -0.200  -0.257  0.311      -1.789     -0.754
C8    -0.974  -0.499  -0.903  0.372      1.566      0.754
C9    -2.105  0.162   -0.487  1.589      0.595      1.632
C10   -3.390  -0.011  -1.098  2.435      -1.868     -1.444
C11   -4.483  0.541   -0.696  -2.424     0.791      -0.171
O12   -4.467  1.388   0.332   -1.056     3.051      2.908
C13   -5.686  2.032   0.735   1.008      -5.553     -0.607
F14   -6.222  2.695   -0.197  -0.906     1.451      -2.088
F15   -5.517  2.746   1.760   0.924      1.091      1.672
F16   -6.558  0.998   1.058   0.546      1.069      -0.166
C17   3.876   -1.476  -0.765  -0.274     2.013      3.173
C18   5.162   -1.426  -0.204  -2.000     1.200      0.119
H19   4.595   0.598   2.433   1.032      2.367      3.796
H20   2.223   0.492   1.577   1.012      -0.606     -0.305
H21   1.333   -1.548  -1.604  0.639      1.238      2.153
H22   0.421   0.448   0.620   -0.504     -0.030     -0.377
H23   -0.996  -1.152  -1.795  0.080      0.328      0.687
H24   -2.006  0.865   0.443   -0.280     -1.368     -1.924
H25   -3.404  -0.687  -1.960  -0.285     0.309      0.349
H26   -5.437  0.444   -1.141  -0.692     -0.436     -0.631
H27   3.643   -2.000  -1.644  -0.132     -0.633     -0.916
H28   5.968   -1.889  -0.662  1.389      -0.870     -0.612

Bond to hydrogen, length, relaxed length, force on H away from its neighbour:
C3–H19 0.980 1.080 4.589
C4–H20 1.120 1.081 -1.196
C6–H21 1.184 1.085 -2.535
C7–H22 1.093 1.084 -0.356
C8–H23 1.106 1.086 -0.750
C9–H24 1.170 1.083 -2.375
C10–H25 1.096 1.081 -0.462
C11–H26 1.057 1.078 0.930
C17–H27 1.050 1.082 1.113
C18–H28 1.036 1.080 1.740

## N#CC(=O)/C=C\[C@@H](N)O

Energy above the relaxed shape: 10.016 eV

atom  x (Å)   y (Å)   z (Å)   Fx (eV/Å)  Fy (eV/Å)  Fz (eV/Å)
N1    -1.950  -4.114  -0.030  3.696      6.270      0.308
C2    -1.299  -3.053  0.026   -1.929     -4.912     -0.241
C3    -0.308  -1.722  0.185   -2.648     -3.909     0.668
O4    0.765   -1.905  0.700   -0.283     1.029      -0.746
C5    -1.148  -0.596  -0.133  -2.421     0.274      0.787
C6    -0.601  0.625   -0.136  0.858      -0.450     -2.600
C7    0.901   0.822   -0.305  -20.757    38.837     25.152
N8    1.093   2.418   -0.926  -16.239    -3.833     3.749
O9    1.206   1.041   1.215   0.239      -3.392     -3.022
H10   -2.364  -0.752  -0.161  3.526      0.204      0.032
H11   -1.262  1.386   -0.450  -0.309     1.291      0.375
H12   1.186   0.291   -0.681  19.187     -32.215    -22.710
H13   0.681   3.061   -0.188  1.479      -1.428     -1.192
H14   1.910   2.393   -1.055  14.984     0.785      -1.899
H15   1.101   0.047   1.334   0.617      1.450      1.338

Bond to hydrogen, length, relaxed length, force on H away from its neighbour:
C5–H10 1.226 1.080 -3.523
C6–H11 1.056 1.084 1.012
C7–H12 0.710 1.092 43.802
N8–H13 1.062 1.013 -2.267
N8–H14 0.827 1.011 15.066
O9–H15 1.007 0.964 -1.338